# Effects of one substituent, computed (gas phase, 298.15 K, ±2 kJ/mol)

## Bond dissociation enthalpy

substituent	molecule	product	bond dissociation enthalpy (kJ/mol)
acetamido	CC(=O)NCC(N)CF	CC(=O)N[CH]C(N)CF + [H]	385.4
phenyl	NC(CF)Cc1ccccc1	NC([CH]c1ccccc1)CF + [H]	373.5
bromo	NC(CF)CBr	NC([CH]Br)CF + [H]	415.8
methoxycarbonyl	COC(=O)CC(N)CF	COC(=O)[CH]C(N)CF + [H]	399.8
amino	NCC(N)CF	N[CH]C(N)CF + [H]	384.7

## Hydrolysis of the C(=O)-N bond with O

substituent	molecule	product	reaction enthalpy (kJ/mol)
methylsulfonyl	CC(C)(C)C(NC(=O)c1ccccc1)S(C)(=O)=O	CC(C)(C)C(N)S(C)(=O)=O + O=C(O)c1ccccc1	26.6
tert-butyl	CC(C)(C)C(NC(=O)c1ccccc1)C(C)(C)C	CC(C)(C)C(N)C(C)(C)C + O=C(O)c1ccccc1	31.6
amino	CC(C)(C)C(N)NC(=O)c1ccccc1	CC(C)(C)C(N)N + O=C(O)c1ccccc1	24.5
methoxycarbonyl	COC(=O)C(NC(=O)c1ccccc1)C(C)(C)C	COC(=O)C(N)C(C)(C)C + O=C(O)c1ccccc1	24.0
hydroxymethyl	CC(C)(C)C(CO)NC(=O)c1ccccc1	CC(C)(C)C(N)CO + O=C(O)c1ccccc1	19.4

## Proton affinity

substituent	molecule	product	proton affinity (kJ/mol)
cyanomethyl	N#CCC(C#N)COc1ccccc1	N#CCC(C#[NH+])COc1ccccc1	781.4
isopropyl	CC(C)C(C#N)COc1ccccc1	CC(C)C(C#[NH+])COc1ccccc1	816.5
H	N#CCCOc1ccccc1	[NH+]#CCCOc1ccccc1	799.8
carboxy	N#CC(COc1ccccc1)C(=O)O	[NH+]#CC(COc1ccccc1)C(=O)O	798.1
carboxymethyl	N#CC(COc1ccccc1)CC(=O)O	[NH+]#CC(COc1ccccc1)CC(=O)O	820.2